Relaxed molecules: calculated positions (Å); atoms in the order of the SMILES, hydrogens last

C=C(C)/C(C[Si](C)(C)C)=N/O

Bonds of each atom but hydrogen, with their lengths:
C1: C2 1.340, H12 1.081, H13 1.079
C2: C1 1.340, C3 1.501, C4 1.477
C3: C2 1.501, H14 1.089, H15 1.087, H16 1.089
C4: C2 1.477, C5 1.491, N10 1.289
C5: C4 1.491, Si6 1.895, H17 1.091, H18 1.091
Si6: C5 1.895, C7 1.867, C8 1.863, C9 1.868
C7: Si6 1.867, H19 1.093, H20 1.090, H21 1.092
C8: Si6 1.863, H22 1.091, H23 1.090, H24 1.092
C9: Si6 1.868, H25 1.090, H26 1.090, H27 1.092
N10: C4 1.289, O11 1.404
O11: N10 1.404, H28 0.960

C4=N10 Z: C5 and O11 on the same side

atom  x (Å)   y (Å)   z (Å)
C1    0.121   -2.065  1.701
C2    -0.877  -1.884  0.826
C3    -2.258  -2.398  1.112
C4    -0.664  -1.174  -0.451
C5    0.655   -0.592  -0.831
Si6   0.900   1.205   -0.282
C7    1.092   1.299   1.573
C8    -0.559  2.238   -0.806
C9    2.462   1.817   -1.104
N10   -1.718  -1.089  -1.188
O11   -1.457  -0.408  -2.388
H12   -0.057  -2.589  2.630
H13   1.123   -1.704  1.526
H14   -2.576  -3.102  0.344
H15   -2.278  -2.895  2.079
H16   -2.983  -1.586  1.111
H17   1.469   -1.194  -0.425
H18   0.747   -0.603  -1.918
H19   1.235   2.337   1.883
H20   1.953   0.728   1.921
H21   0.208   0.914   2.085
H22   -1.489  1.828   -0.410
H23   -0.649  2.268   -1.892
H24   -0.456  3.261   -0.439
H25   2.674   2.848   -0.819
H26   2.372   1.782   -2.190
H27   3.324   1.210   -0.820
H28   -2.310  -0.452  -2.827

CC(=O)CC[C@H](N=O)c1ccc(N)cc1

Bonds of each atom but hydrogen, with their lengths:
C1: C2 1.506, H16 1.090, H17 1.086, H18 1.090
C2: C1 1.506, O3 1.213, C4 1.512
O3: C2 1.213
C4: C2 1.512, C5 1.521, H19 1.095, H20 1.093
C5: C4 1.521, C6 1.521, H21 1.090, H22 1.090
C6: C5 1.521, N7 1.506, C9 1.506, H23 1.091
N7: C6 1.506, O8 1.207
O8: N7 1.207
C9: C6 1.506, C10 1.395, C15 1.392
C10: C9 1.395, C11 1.388, H24 1.083
C11: C10 1.388, C12 1.397, H25 1.082
C12: C11 1.397, N13 1.394, C14 1.396
N13: C12 1.394, H26 1.006, H27 1.006
C14: C12 1.396, C15 1.389, H28 1.082
C15: C9 1.392, C14 1.389, H29 1.083

C6 [C@H]: H23, N7, C9 anticlockwise seen from C5

atom  x (Å)   y (Å)   z (Å)
C1    1.945   -2.858  -0.337
C2    1.181   -2.298  0.834
O3    1.724   -2.040  1.888
C4    -0.297  -2.066  0.613
C5    -0.980  -1.248  1.698
C6    -0.394  0.149   1.831
N7    -1.148  1.034   2.788
O8    -2.185  0.566   3.190
C9    -0.312  0.904   0.531
C10   -1.472  1.260   -0.157
C11   -1.407  1.911   -1.381
C12   -0.171  2.223   -1.952
N13   -0.102  2.820   -3.210
C14   0.993   1.872   -1.266
C15   0.917   1.227   -0.038
H16   2.012   -2.092  -1.110
H17   2.944   -3.149  -0.026
H18   1.420   -3.709  -0.770
H19   -0.761  -3.055  0.537
H20   -0.424  -1.601  -0.368
H21   -2.042  -1.170  1.465
H22   -0.901  -1.758  2.658
H23   0.605   0.104   2.268
H24   -2.442  1.032   0.267
H25   -2.318  2.179   -1.899
H26   -0.917  3.354   -3.462
H27   0.743   3.338   -3.380
H28   1.958   2.107   -1.695
H29   1.830   0.967   0.484